**Bonds broken and formed (calculated, isolated molecules, 298.15 K, bond dissociation enthalpies in kcal/mol, from a machine-learned potential, ±0.5 kcal/mol)**

COC(C)CCC(C)=O + CCl → C + COC(C)CC(Cl)C(C)=O
Broken: H-C in COC(C)CCC(C)=O 92.3, C-Cl in CCl 83.6
Formed: H-C in C 104.7, C-Cl in COC(C)CC(Cl)C(C)=O 75.9
ΔH = 175.9 - 180.6 = -4.7 kcal/mol